Relaxed molecules: computed positions (Å); atoms in the order of the SMILES, hydrogens last

CS[C@@H]1C(=O)NC(=O)[C@@H]1C(N)=O

atom x y z
C1 3.06 0.08 0.13
S2 1.47 -0.77 0.00
C3 0.39 0.64 -0.39
C4 0.34 1.51 0.86
O5 1.14 2.33 1.22
N6 -0.80 1.14 1.56
C7 -1.60 0.24 0.89
O8 -2.57 -0.31 1.36
C9 -1.06 0.16 -0.53
C10 -1.25 -1.13 -1.33
N11 -2.01 -2.08 -0.76
O12 -0.73 -1.22 -2.43
H13 3.79 -0.69 0.37
H14 3.32 0.54 -0.82
H15 3.04 0.83 0.92
H16 0.77 1.17 -1.25
H17 -0.98 1.43 2.51
H18 -1.60 0.92 -1.09
H19 -2.21 -2.90 -1.31
H20 -2.52 -1.88 0.09

Bonds of each atom but hydrogen, with their lengths:
C1: S2 1.81, H13 1.09, H14 1.09, H15 1.09
S2: C1 1.81, C3 1.82
C3: S2 1.82, C4 1.52, C9 1.53, H16 1.08
C4: C3 1.52, O5 1.20, N6 1.39
O5: C4 1.20
N6: C4 1.39, C7 1.38, H17 1.01
C7: N6 1.38, O8 1.21, C9 1.52
O8: C7 1.21
C9: C3 1.53, C7 1.52, C10 1.53, H18 1.09
C10: C9 1.53, N11 1.34, O12 1.22
N11: C10 1.34, H19 1.01, H20 1.01
O12: C10 1.22

Angles: C1–S2–C3 100°, S2–C3–C4 107°, S2–C3–C9 110°, C4–C3–C9 103°, C3–C4–O5 128°, C3–C4–N6 107°, O5–C4–N6 125°, C4–N6–C7 114°, N6–C7–O8 125°, N6–C7–C9 106°, O8–C7–C9 129°, C3–C9–C7 104°, C3–C9–C10 115°, C7–C9–C10 119°, C9–C10–N11 116°, C9–C10–O12 119°, N11–C10–O12 125°

N[C@@H](O)C(=O)NCS

atom x y z
N1 1.78 0.84 0.84
C2 1.57 0.10 -0.38
O3 2.33 -1.08 -0.45
C4 0.09 -0.27 -0.52
O5 -0.23 -1.36 -0.99
N6 -0.78 0.68 -0.14
C7 -2.19 0.40 -0.15
S8 -2.76 -0.64 1.24
H9 2.72 1.21 0.86
H10 1.68 0.23 1.63
H11 1.83 0.76 -1.21
H12 1.73 -1.76 -0.80
H13 -0.41 1.41 0.44
H14 -2.74 1.33 -0.07
H15 -2.45 -0.09 -1.08
H16 -2.18 -1.76 0.78

Bonds of each atom but hydrogen, with their lengths:
N1: C2 1.44, H9 1.01, H10 1.00
C2: N1 1.44, O3 1.41, C4 1.53, H11 1.09
O3: C2 1.41, H12 0.97
C4: C2 1.53, O5 1.23, N6 1.34
O5: C4 1.23
N6: C4 1.34, C7 1.44, H13 1.00
C7: N6 1.44, S8 1.83, H14 1.08, H15 1.08
S8: C7 1.83, H16 1.34

Angles: N1–C2–O3 113°, N1–C2–C4 110°, O3–C2–C4 108°, C2–C4–O5 120°, C2–C4–N6 115°, O5–C4–N6 125°, C4–N6–C7 120°, N6–C7–S8 114°

C2 [C@@H]: H11, O3, C4 clockwise seen from N1

COc1ccc(CC(=N)OCC#N)cc1

atom x y z
C1 -0.81 1.29 -4.60
O2 -1.36 0.23 -3.85
C3 -1.15 0.26 -2.51
C4 -1.71 -0.80 -1.78
C5 -1.56 -0.86 -0.41
C6 -0.85 0.12 0.28
C7 -0.65 0.03 1.76
C8 0.63 -0.67 2.15
N9 1.55 -1.13 1.42
O10 0.71 -0.76 3.51
C11 1.91 -1.33 4.00
C12 3.03 -0.38 3.93
N13 3.90 0.37 3.92
C14 -0.29 1.17 -0.45
C15 -0.44 1.25 -1.84
H16 -1.08 1.10 -5.63
H17 0.28 1.32 -4.51
H18 -1.22 2.26 -4.29
H19 -2.27 -1.56 -2.32
H20 -1.99 -1.69 0.14
H21 -1.47 -0.49 2.24
H22 -0.62 1.03 2.21
H23 1.33 -0.98 0.44
H24 2.17 -2.23 3.44
H25 1.71 -1.57 5.04
H26 0.26 1.94 0.06
H27 0.00 2.07 -2.37

Bonds of each atom but hydrogen, with their lengths:
C1: O2 1.41, H16 1.08, H17 1.09, H18 1.10
O2: C1 1.41, C3 1.36
C3: O2 1.36, C4 1.40, C15 1.39
C4: C3 1.40, C5 1.38, H19 1.09
C5: C4 1.38, C6 1.39, H20 1.08
C6: C5 1.39, C7 1.50, C14 1.40
C7: C6 1.50, C8 1.51, H21 1.08, H22 1.10
C8: C7 1.51, N9 1.26, O10 1.37
N9: C8 1.26, H23 1.02
O10: C8 1.37, C11 1.42
C11: O10 1.42, C12 1.47, H24 1.09, H25 1.09
C12: C11 1.47, N13 1.15
N13: C12 1.15
C14: C6 1.40, C15 1.40, H26 1.07
C15: C3 1.39, C14 1.40, H27 1.07

Angles: C1–O2–C3 117°, O2–C3–C4 116°, O2–C3–C15 125°, C4–C3–C15 119°, C3–C4–C5 120°, C4–C5–C6 121°, C5–C6–C7 121°, C5–C6–C14 118°, C7–C6–C14 121°, C6–C7–C8 113°, C7–C8–N9 130°, C7–C8–O10 110°, N9–C8–O10 121°, C8–O10–C11 115°, O10–C11–C12 112°, C11–C12–N13 178°, C6–C14–C15 121°, C3–C15–C14 119°